Computed isomers (gas phase, 298.15 K, from a machine-learned potential, ±0.2 kcal/mol):

C8H16ClFN4O:

isomer: relative enthalpy (kcal/mol)
- C[C@@H](F)[C@@H]1CN(/C(=N/O)N(C)C)[C@H](Cl)N1: 2.4
- C[C@@H](F)[C@@H]1CN(/C(=N\O)N(C)C)[C@@H](Cl)N1: 0.3
- C[C@@H](F)[C@@H]1CN(/C(=N\O)N(C)C)[C@H](Cl)N1: 0.1
- C[C@@H](F)[C@@H]1CN(/C(=N/O)N(C)C)[C@@H](Cl)N1: 0.0

C7H14N2:

- NCC/C=N\CC1CC1: 5.0
- NCC/C=N/CC1CC1: 0.0